## Calculated reaction thermochemistry (gas phase, 298.15 K, machine-learned potential, ±0.03 eV)

reaction: heat of reaction (eV)
O=CCOB(O)O + O (water) ⇌ OB(O)OCC(O)O: -0.358
C=C(C)CC(C#N)=NO + O (water) ⇌ C=C(C)CC(=NO)C(N)=O: -0.988
CC(=O)OCCC=O + NO (hydroxylamine) ⇌ CC(=O)OCCC=NO + O (water): -0.557